**Heats of reaction, calculated (isolated molecules, 298.15 K, ±0.8 kcal/mol)**

reaction: type; reaction enthalpy (kcal/mol)
- COC(=O)C(Cl)c1cc(NN)[nH]n1 + methane, C ⇌ CC(Cl)c1cc(NN)[nH]n1 + methyl formate, COC=O: exchange of groups with methane; 3.5
- COC(=O)C(F)(F)C#Cc1cnc(N)nn1 + chlorine, ClCl ⇌ Nc1ncc(C#CC(F)(F)C(=O)OCCl)nn1 + hydrogen chloride, Cl: chlorination of a saturated carbon; -26.9
- COC(=O)C(F)(F)C(F)(F)C1CCN1 + chlorine, ClCl ⇌ O=C(OCCl)C(F)(F)C(F)(F)C1CCN1 + hydrogen chloride, Cl: chlorination of a saturated carbon; -28.4